Bonds broken and formed (computed, isolated molecules, 298.15 K, bond dissociation enthalpies in kcal/mol, ±0.5 kcal/mol)

Fc1ccccc1F + O → Oc1ccccc1F + F; broken C-F in Fc1ccccc1F 124.7, O-H in O 118.6; formed C-O in Oc1ccccc1F 113.1, F-H in F 136.3; ΔH 243.3 - 249.4 = -6.1 kcal/mol